Vibrations, calculated (isolated molecules, harmonic):

O=CCC(=O)O/N=C/Cc1ccccc1, C11H11NO3:

Frequencies (harmonic, cm-1): 32, 35, 43, 70, 97, 110, 142, 166, 180, 253, 293, 325, 367, 411, 441, 488, 523, 547, 598, 603, 628, 712, 739, 755, 784, 817, 865, 878, 908, 937, 960, 982, 994, 999, 1011, 1018, 1041, 1050, 1102, 1115, 1174, 1190, 1204, 1221, 1227, 1288, 1304, 1336, 1346, 1364, 1381, 1419, 1444, 1478, 1489, 1534, 1634, 1653, 1696, 1784, 1835, 2946, 3052, 3070, 3102, 3123, 3140, 3172, 3175, 3188, 3198, 3209
Zero-point energy: 126.4 kcal/mol
Entropy at 298.15 K (vibrations below 60 cm^-1 counted as 60): 500.8 J/(mol K)
Rotational constants (GHz): 1.344, 0.290, 0.261

O=CCC(=O)O/N=C\Cc1ccccc1, C11H11NO3:

Frequencies (harmonic, cm-1): 14, 23, 31, 61, 94, 109, 140, 154, 174, 238, 290, 369, 410, 465, 470, 502, 514, 557, 618, 628, 638, 712, 730, 762, 795, 815, 862, 881, 915, 929, 944, 957, 983, 992, 1009, 1018, 1039, 1051, 1057, 1108, 1173, 1186, 1201, 1224, 1230, 1287, 1318, 1335, 1343, 1358, 1367, 1418, 1445, 1488, 1490, 1533, 1634, 1652, 1701, 1786, 1836, 2949, 3071, 3072, 3129, 3137, 3171, 3172, 3180, 3189, 3198, 3209
Zero-point energy: 126.6 kcal/mol
Entropy at 298.15 K (vibrations below 60 cm^-1 counted as 60): 500.7 J/(mol K)
Rotational constants (GHz): 1.529, 0.275, 0.248

CC(=O)N[C@H]1COCC[C@H]1CO, C8H15NO3:

Frequencies (harmonic, cm-1): 63, 82, 94, 129, 154, 187, 222, 232, 269, 304, 372, 410, 444, 506, 513, 531, 588, 622, 652, 665, 689, 817, 861, 914, 925, 974, 990, 1002, 1025, 1059, 1062, 1068, 1091, 1122, 1141, 1164, 1190, 1230, 1245, 1266, 1275, 1296, 1327, 1337, 1368, 1378, 1395, 1399, 1412, 1413, 1420, 1465, 1478, 1486, 1496, 1499, 1509, 1512, 1558, 1720, 2993, 2999, 3009, 3023, 3033, 3058, 3072, 3082, 3091, 3111, 3113, 3137, 3158, 3628, 3676
Zero-point energy: 148.4 kcal/mol
Entropy at 298.15 K (vibrations below 60 cm^-1 counted as 60): 448.0 J/(mol K)
Rotational constants (GHz): 1.249, 0.765, 0.575